**Heats of reaction (calculated, isolated molecules, 298.15 K, ±3 kJ/mol)**

reaction: ΔH (kJ/mol)
COCN1C=CC=CC1 + BrBr = COCN1C=CC(Br)C(Br)C1: -121
COCN1C=CC=CC1 + ClCl = ClCOCN1C=CC=CC1 + Cl: -134
CC(C)COc1cccc(F)c1 + ClCl = CC(C)COc1cc(F)cc(Cl)c1 + Cl: -120
CC(C)COc1cccc(F)c1 + O[N+](=O)[O-] = CC(C)COc1cccc(F)c1[N+](=O)[O-] + O: -88
CC(=NO)c1ccc([N+](=O)[O-])cc1 + O[N+](=O)[O-] = CC(=NO)c1ccc([N+](=O)[O-])cc1[N+](=O)[O-] + O: -98
CC(=NO)c1ccc([N+](=O)[O-])cc1 + 3 [H][H] = CC(=NO)c1ccc(N)cc1 + 2 O: -459